## Computed reaction energies (gas phase, 298.15 K, ±0.7 kcal/mol)

reaction: heat of reaction (kcal/mol)
CCc1nnnn1C + chlorine (ClCl) -> CC(Cl)c1nnnn1C + hydrogen chloride (Cl): -28.1
CCc1nnnn1C + chlorine (ClCl) -> Cn1nnnc1CCCl + hydrogen chloride (Cl): -28.1
CC(=O)NCC(=O)CC#N + hydrogen ([H][H]) -> CC(=O)NCC(O)CC#N: -20.9
CC(=O)NCC(=O)CC#N + methylamine (CN) -> CN=C(CC#N)CNC(C)=O + water (O): -2.1
CC(=O)NCC(=O)CC#N + chlorine (ClCl) -> N#CCC(=O)CNC(=O)CCl + hydrogen chloride (Cl): -25.9
CC(=O)NCC(=O)CC#N + water (O) -> CC(=O)NCC(O)(O)CC#N: -11.2
CSC1CCN(OC(C)=O)C(=O)C1 + hydrogen peroxide (OO) -> CC(=O)ON1CCC(S(C)=O)CC1=O + water (O): -53.5
CSC1CCN(OC(C)=O)C(=O)C1 + chlorine (ClCl) -> CSC1CCN(OC(=O)CCl)C(=O)C1 + hydrogen chloride (Cl): -23.7
CSC1CCN(OC(C)=O)C(=O)C1 + chlorine (ClCl) -> CSC1(Cl)CCN(OC(C)=O)C(=O)C1 + hydrogen chloride (Cl): -31.2
CSC1CCN(OC(C)=O)C(=O)C1 + methane (C) -> ethane (CC) + CSC1CCN(OC=O)C(=O)C1: 10.7